# Conformers of C=CCCC(=O)OC(=O)CCC=C (calculated, isolated molecules, atoms numbered as in the SMILES, hydrogens last, ±0.1 kcal/mol)

conformer: shape | energy above the lowest (kcal/mol)
1: C1-C2-C3-C4 -112°; C2-C3-C4-C5 64°; C3-C4-C5-O6 54°; C4-C5-O7-C8 172°; C5-O7-C8-O9 125° | 0.00
2: C1-C2-C3-C4 115°; C2-C3-C4-C5 68°; C3-C4-C5-O6 11°; C4-C5-O7-C8 175°; C5-O7-C8-O9 126° | 0.27
3: C1-C2-C3-C4 -114°; C2-C3-C4-C5 62°; C3-C4-C5-O6 65°; C4-C5-O7-C8 168°; C5-O7-C8-O9 145° | 0.37
4: C1-C2-C3-C4 5°; C2-C3-C4-C5 68°; C3-C4-C5-O6 42°; C4-C5-O7-C8 170°; C5-O7-C8-O9 145° | 0.57
5: C1-C2-C3-C4 119°; C2-C3-C4-C5 179°; C3-C4-C5-O6 2°; C4-C5-O7-C8 175°; C5-O7-C8-O9 125° | 0.77